## Bond lengths and angles of COCCOC(=O)/C=C\CCO (computed, isolated molecules, atoms numbered as in the SMILES, hydrogens last)

bond: length (Å)
C1-O2: 1.415
O2-C3: 1.407
C3-C4: 1.509
C4-O5: 1.439
O5-C6: 1.341
C6=O7: 1.213
C6-C8: 1.475
C8=C9: 1.339
C9-C10: 1.495
C10-C11: 1.530
C11-O12: 1.410
C1-H13: 1.094
C1-H14: 1.090
C1-H15: 1.086
C3-H16: 1.090
C3-H17: 1.096
C4-H18: 1.089
C4-H19: 1.090
C8-H20: 1.080
C9-H21: 1.084
C10-H22: 1.088
C10-H23: 1.091
C11-H24: 1.094
C11-H25: 1.091
O12-H26: 0.964

angle: value (degrees)
C1-O2-C3: 114.2
O2-C3-C4: 114.1
C3-C4-O5: 108.7
C4-O5-C6: 115.1
O5-C6-O7: 122.6
O5-C6-C8: 110.7
O7-C6-C8: 126.8
C6-C8-C9: 124.3
C8-C9-C10: 127.3
C9-C10-C11: 112.3
C10-C11-O12: 112.9